Computed conformers (gas phase, atoms numbered as in the SMILES, hydrogens last, from a machine-learned potential, ±0.4 kJ/mol):

NCCN(C=O)CCCl:

conformer,shape,ΔE (kJ/mol)
1,H10-N1-C2-C3 172°; N1-C2-C3-N4 63°; C2-C3-N4-C5 -104°; C3-N4-C5-O6 -180°; C3-N4-C7-C8 99°,0.0
2,H10-N1-C2-C3 -45°; N1-C2-C3-N4 -55°; C2-C3-N4-C5 92°; C3-N4-C5-O6 -3°; C3-N4-C7-C8 70°,1.6
3,H10-N1-C2-C3 162°; N1-C2-C3-N4 -66°; C2-C3-N4-C5 -83°; C3-N4-C5-O6 0°; C3-N4-C7-C8 75°,1.7
4,H10-N1-C2-C3 -59°; N1-C2-C3-N4 -178°; C2-C3-N4-C5 -100°; C3-N4-C5-O6 178°; C3-N4-C7-C8 107°,1.9
5,H10-N1-C2-C3 49°; N1-C2-C3-N4 45°; C2-C3-N4-C5 -95°; C3-N4-C5-O6 -1°; C3-N4-C7-C8 -88°,2.3

CC/C=C/c1ccc(N)cc1:

conformer,shape,ΔE (kJ/mol)
1,C1-C2-C3-C4 118°; C3-C4-C5-C6 3°; C7-C8-N9-H21 -27°,0.0
2,C1-C2-C3-C4 1°; C3-C4-C5-C6 173°; C7-C8-N9-H21 -156°,1.0

CC/C=C\c1ccc(N)cc1:

conformer,shape,ΔE (kJ/mol)
1,C1-C2-C3-C4 -109°; C3-C4-C5-C6 -142°; C7-C8-N9-H21 -156°,0.0
2,C1-C2-C3-C4 137°; C3-C4-C5-C6 -142°; C7-C8-N9-H21 -26°,0.0
3,C1-C2-C3-C4 109°; C3-C4-C5-C6 143°; C7-C8-N9-H21 -156°,0.1
4,C1-C2-C3-C4 -69°; C3-C4-C5-C6 139°; C7-C8-N9-H21 -28°,8.0

CC(C)CC(=O)N(C)CF:

conformer,shape,ΔE (kJ/mol)
1,C1-C2-C4-C5 -70°; C2-C4-C5-O6 -10°; C4-C5-N7-C8 173°; C5-N7-C9-F10 81°,0.0
2,C1-C2-C4-C5 -179°; C2-C4-C5-O6 -101°; C4-C5-N7-C8 177°; C5-N7-C9-F10 82°,1.8
3,C1-C2-C4-C5 -67°; C2-C4-C5-O6 -72°; C4-C5-N7-C8 173°; C5-N7-C9-F10 83°,4.3
4,C1-C2-C4-C5 -64°; C2-C4-C5-O6 1°; C4-C5-N7-C8 -174°; C5-N7-C9-F10 -81°,6.2
5,C1-C2-C4-C5 -176°; C2-C4-C5-O6 -97°; C4-C5-N7-C8 15°; C5-N7-C9-F10 -94°,6.3

CCO[C@@H]1CS[C@@]2(O)[C@@H](CSc3cocn3)CSCC[C@@H]2C1:

conformer,shape,ΔE (kJ/mol)
1,C1-C2-O3-C4 -174°; C2-O3-C4-C5 -60°; S6-C7-O8-H31 -49°; C7-C9-C10-S11 -164°; C9-C10-S11-C12 63°; hydrogen bond O8-H···O3 1.86 Å,0.0
2,C1-C2-O3-C4 -84°; C2-O3-C4-C5 -85°; S6-C7-O8-H31 47°; C7-C9-C10-S11 -168°; C9-C10-S11-C12 74°; O3 on C4 equatorial; O8 on C7 axial; C9 on C7 equatorial; C20 on C21 equatorial,5.3
3,C1-C2-O3-C4 174°; C2-O3-C4-C5 -162°; S6-C7-O8-H31 46°; C7-C9-C10-S11 -160°; C9-C10-S11-C12 -101°; O3 on C4 equatorial; O8 on C7 axial; C9 on C7 equatorial; C20 on C21 equatorial,8.0
4,C1-C2-O3-C4 84°; C2-O3-C4-C5 -153°; S6-C7-O8-H31 -44°; C7-C9-C10-S11 -158°; C9-C10-S11-C12 -91°; hydrogen bond O8-H···O3 1.87 Å,17.0
5,C1-C2-O3-C4 73°; C2-O3-C4-C5 -117°; S6-C7-O8-H31 -46°; C7-C9-C10-S11 -161°; C9-C10-S11-C12 -174°; hydrogen bond O8-H···O3 1.84 Å,18.6

CCO[C@@H]1CS[C@@]2(O)[C@H](CCSC[C@H]2CSc2cocn2)C1:

conformer,shape,ΔE (kJ/mol)
1,C1-C2-O3-C4 -179°; C2-O3-C4-C5 -83°; S6-C7-O8-H31 -91°; C13-C14-C15-S16 -81°; C14-C15-S16-C17 -69°; hydrogen bond O8-H···N21 2.03 Å,0.0
2,C1-C2-O3-C4 172°; C2-O3-C4-C5 -174°; S6-C7-O8-H31 -49°; C13-C14-C15-S16 -65°; C14-C15-S16-C17 -75°,10.1
3,C1-C2-O3-C4 70°; C2-O3-C4-C5 -107°; S6-C7-O8-H31 -61°; C13-C14-C15-S16 -171°; C14-C15-S16-C17 66°,11.6
4,C1-C2-O3-C4 63°; C2-O3-C4-C5 -176°; S6-C7-O8-H31 -48°; C13-C14-C15-S16 61°; C14-C15-S16-C17 104°; hydrogen bond O8-H···N21 1.93 Å,17.0
5,C1-C2-O3-C4 173°; C2-O3-C4-C5 -174°; S6-C7-O8-H31 -45°; C13-C14-C15-S16 -63°; C14-C15-S16-C17 -179°,18.8